# Acidities (calculated, gas phase, 298.15 K, ±0.5 kcal/mol)

## COC(=O)C(O)C(=O)OCc1ccccc1

| ion formed | atom | deprotonation enthalpy (kcal/mol) |
| --- | --- | --- |
| COC(=O)[C-](O)C(=O)OCc1ccccc1 | C | 345.2 |
| COC(=O)C([O-])C(=O)OCc1ccccc1 | O | 357.2 |

## N#CCNC(=O)C(N)CO

| ion formed | atom | deprotonation enthalpy (kcal/mol) |
| --- | --- | --- |
| N#CC[N-]C(=O)C(N)CO | N | 335.3 |
| N#C[CH-]NC(=O)C(N)CO | C | 358.7 |
| N#CCNC(=O)[C-](N)CO | C | 359.5 |
| N#CCNC(=O)C([NH-])CO | N | 360.4 |

## O=c1cc(C2CCC2)cc[nH]1

| ion formed | atom | deprotonation enthalpy (kcal/mol) |
| --- | --- | --- |
| O=c1cc(C2CCC2)cc[n-]1 | N | 348.0 |

## CC(CN)CCC(=O)O

| ion formed | atom | deprotonation enthalpy (kcal/mol) |
| --- | --- | --- |
| CC(CN)CCC(=O)[O-] | O | 343.7 |
| CC(CN)C[CH-]C(=O)O | C | 366.1 |